Enthalpies of isomers (computed, isolated molecules, 298.15 K, ±0.3 kcal/mol)

C3H10ClNSi:

{"isomer": "CN(C)C[SiH2]Cl", "enthalpy_above_the_lowest_of_these_kcal_per_mol": 0.0}
{"isomer": "NCC[SiH2]CCl", "enthalpy_above_the_lowest_of_these_kcal_per_mol": 16.2}
{"isomer": "NC[C@H](Cl)C[SiH3]", "enthalpy_above_the_lowest_of_these_kcal_per_mol": 19.8}

C10H9NS:

{"isomer": "N#CCc1cccc(/C=C/S)c1", "enthalpy_above_the_lowest_of_these_kcal_per_mol": 0.0}
{"isomer": "N#CCc1cccc(/C=C\\S)c1", "enthalpy_above_the_lowest_of_these_kcal_per_mol": 1.0}

C12H14N4OS:

{"isomer": "CSc1cc(CCc2c[nH]nn2)ccc1/C=N/O", "enthalpy_above_the_lowest_of_these_kcal_per_mol": 0.0}
{"isomer": "CSc1cc(CCc2c[nH]nn2)ccc1/C=N\\O", "enthalpy_above_the_lowest_of_these_kcal_per_mol": 2.2}

C14H26N2O:

{"isomer": "CN(C)[C@H]1CC[C@H]2[C@@H]1C[C@H]1CCCC[C@]12NO", "enthalpy_above_the_lowest_of_these_kcal_per_mol": 0.0}
{"isomer": "CN(C)[C@H]1CC[C@H]2[C@H]1C[C@@H]1CCCC[C@@]12NO", "enthalpy_above_the_lowest_of_these_kcal_per_mol": 10.0}
{"isomer": "CN(C)[C@H]1CC[C@H]2[C@H]1C[C@H]1CCCC[C@@]12NO", "enthalpy_above_the_lowest_of_these_kcal_per_mol": 13.0}
{"isomer": "CN(C)[C@H]1CC[C@H]2[C@H]1C[C@@H]1CCCC[C@]12NO", "enthalpy_above_the_lowest_of_these_kcal_per_mol": 16.4}